## Electron affinities of radicals, calculated (isolated molecules, 298.15 K, machine-learned potential, ±0.5 kcal/mol)

{"radical": "[NH]Nc1ccccc1", "anion": "[NH-]Nc1ccccc1", "electron_affinity_kcal_per_mol": 13.1}
{"radical": "N[N]c1ccccc1", "anion": "N[N-]c1ccccc1", "electron_affinity_kcal_per_mol": 26.4}
{"radical": "[O]NC1NC1C(=O)O", "anion": "O=C(O)C1NC1N[O-]", "electron_affinity_kcal_per_mol": 36.5}
{"radical": "C#CC(=O)C[CH]C(=O)O", "anion": "C#CC(=O)C[CH-]C(=O)O", "electron_affinity_kcal_per_mol": 48.3}
{"radical": "O=C1CC(S)CCN1[S]", "anion": "O=C1CC(S)CCN1[S-]", "electron_affinity_kcal_per_mol": 50.8}
{"radical": "O=C(O)[C]1NC1NO", "anion": "O=C(O)[C-]1NC1NO", "electron_affinity_kcal_per_mol": 51.8}
{"radical": "O=C1CC([S])CCN1S", "anion": "O=C1CC([S-])CCN1S", "electron_affinity_kcal_per_mol": 60.8}
{"radical": "[C]#CC(C)CCC=C", "anion": "[C-]#CC(C)CCC=C", "electron_affinity_kcal_per_mol": 68.9}
{"radical": "C#CC(=O)[CH]CC(=O)O", "anion": "C#CC(=O)[CH-]CC(=O)O", "electron_affinity_kcal_per_mol": 72.6}
{"radical": "C#CC(=O)CCC([O])=O", "anion": "C#CC(=O)CCC(=O)[O-]", "electron_affinity_kcal_per_mol": 85.2}
{"radical": "[O]C(=O)C1NC1NO", "anion": "O=C([O-])C1NC1NO", "electron_affinity_kcal_per_mol": 92.0}
{"radical": "[C]#CC(=O)CCC(=O)O", "anion": "[C-]#CC(=O)CCC(=O)O", "electron_affinity_kcal_per_mol": 97.4}